**Bond lengths and angles (computed, isolated molecules, atoms numbered as in the SMILES, hydrogens last)**

COc1ccc(NN)c(C#N)c1

bond: length (Å)
C1-O2: 1.414
O2-C3: 1.360
C3:C4: 1.400
C4:C5: 1.379
C5:C6: 1.401
C6-N7: 1.391
N7-N8: 1.410
C6:C9: 1.398
C9-C10: 1.429
C10#N11: 1.160
C9:C12: 1.405
C12:C3: 1.382

angle: value (degrees)
C1-O2-C3: 116.5
O2-C3-C4: 115.9
O2-C3-C12: 124.8
C4-C3-C12: 119.2
C3-C4-C5: 121.3
C4-C5-C6: 120.5
C5-C6-N7: 122.0
C5-C6-C9: 117.8
N7-C6-C9: 120.1
C6-N7-N8: 116.0
C6-C9-C10: 118.7
C6-C9-C12: 121.7
C10-C9-C12: 119.6
C9-C10-N11: 176.8

COc1ccc(NO)cc1P(C)C

bond: length (Å)
C1-O2: 1.413
O2-C3: 1.365
C3:C4: 1.387
C4:C5: 1.397
C5:C6: 1.383
C6-N7: 1.420
N7-O8: 1.426
C6:C9: 1.398
C9:C10: 1.389
C10-P11: 1.830
P11-C12: 1.840
P11-C13: 1.836
C10:C3: 1.408

angle: value (degrees)
C1-O2-C3: 117.1
O2-C3-C4: 124.0
O2-C3-C10: 115.4
C4-C3-C10: 120.6
C3-C4-C5: 120.4
C4-C5-C6: 119.8
C5-C6-N7: 122.5
C5-C6-C9: 119.6
N7-C6-C9: 117.8
C6-N7-O8: 111.2
C6-C9-C10: 121.6
C9-C10-P11: 123.6
C9-C10-C3: 118.0
P11-C10-C3: 118.3

COc1ccc(NOCc2cccc(C)c2)c(Br)c1C(=O)O

bond: length (Å)
C1-O2: 1.415
O2-C3: 1.359
C3:C4: 1.389
C4:C5: 1.392
C5:C6: 1.389
C6-N7: 1.411
N7-O8: 1.418
O8-C9: 1.435
C9-C10: 1.500
C10:C11: 1.394
C11:C12: 1.389
C12:C13: 1.392
C13:C14: 1.393
C14-C15: 1.503
C14:C16: 1.395
C6:C17: 1.398
C17-Br18: 1.890
C17:C19: 1.385
C19-C20: 1.496
C20=O21: 1.200
C20-O22: 1.344
C19:C3: 1.398
C16:C10: 1.393

angle: value (degrees)
C1-O2-C3: 116.7
O2-C3-C4: 125.2
O2-C3-C19: 115.4
C4-C3-C19: 119.4
C3-C4-C5: 120.2
C4-C5-C6: 121.2
C5-C6-N7: 122.4
C5-C6-C17: 117.8
N7-C6-C17: 119.6
C6-N7-O8: 112.0
N7-O8-C9: 108.5
O8-C9-C10: 112.3
C9-C10-C11: 120.7
C9-C10-C16: 119.9

COc1ccc(NP(C)C)cc1

bond: length (Å)
C1-O2: 1.411
O2-C3: 1.366
C3:C4: 1.389
C4:C5: 1.395
C5:C6: 1.391
C6-N7: 1.405
N7-P8: 1.705
P8-C9: 1.828
P8-C10: 1.837
C6:C11: 1.400
C11:C12: 1.383
C12:C3: 1.394

angle: value (degrees)
C1-O2-C3: 116.5
O2-C3-C4: 124.8
O2-C3-C12: 116.0
C4-C3-C12: 119.2
C3-C4-C5: 120.3
C4-C5-C6: 120.9
C5-C6-N7: 122.4
C5-C6-C11: 118.2
N7-C6-C11: 119.4
C6-N7-P8: 124.6
N7-P8-C9: 98.5
N7-P8-C10: 102.2
C9-P8-C10: 98.3
C6-C11-C12: 121.1

COc1ccc(Nc2ccccn2)s1

bond: length (Å)
C1-O2: 1.420
O2-C3: 1.346
C3:C4: 1.366
C4:C5: 1.428
C5:C6: 1.359
C6-N7: 1.399
N7-C8: 1.387
C8:C9: 1.401
C9:C10: 1.382
C10:C11: 1.393
C11:C12: 1.385
C12:N13: 1.336
C6:S14: 1.751
S14:C3: 1.726
N13:C8: 1.333

angle: value (degrees)
C1-O2-C3: 114.3
O2-C3-C4: 130.4
O2-C3-S14: 116.8
C4-C3-S14: 112.8
C3-C4-C5: 111.6
C4-C5-C6: 113.7
C5-C6-N7: 127.5
C5-C6-S14: 111.1
N7-C6-S14: 121.4
C6-N7-C8: 122.3
N7-C8-C9: 121.7
N7-C8-N13: 115.0
C9-C8-N13: 123.4
C8-C9-C10: 117.9

COc1ccc(Nc2ccncc2)c2c(O)cccc12

bond: length (Å)
C1-O2: 1.415
O2-C3: 1.354
C3:C4: 1.372
C4:C5: 1.410
C5:C6: 1.368
C6-N7: 1.443
N7-C8: 1.406
C8:C9: 1.394
C9:C10: 1.386
C10:N11: 1.336
N11:C12: 1.335
C12:C13: 1.388
C6:C14: 1.428
C14:C15: 1.429
C15-O16: 1.353
C15:C17: 1.377
C17:C18: 1.402
C18:C19: 1.373
C19:C20: 1.411
C20:C3: 1.430
C13:C8: 1.392
C20:C14: 1.424

angle: value (degrees)
C1-O2-C3: 116.9
O2-C3-C4: 124.2
O2-C3-C20: 114.8
C4-C3-C20: 121.0
C3-C4-C5: 119.3
C4-C5-C6: 121.7
C5-C6-N7: 119.0
C5-C6-C14: 120.4
N7-C6-C14: 120.6
C6-N7-C8: 117.9
N7-C8-C9: 120.3
N7-C8-C13: 121.7
C9-C8-C13: 117.9
C8-C9-C10: 118.8